Conformers of C#COCn1cc([C@@H](C)[C@@H]2[C@@H]3COC[C@@H]3CC[C@H]2C#N)cn1 (calculated, gas phase, atoms numbered as in the SMILES, hydrogens last, from a machine-learned potential, ±0.4 kJ/mol)

conformer  shape                                                                                                                                                            ΔE (kJ/mol)
1          C2-O3-C4-N5 -56°; O3-C4-N5-C6 -61°; C6-C7-C8-C9 -21°; C7-C8-C10-C11 -52°; C8 on C10 equatorial; C12 on C11 axial; C14 on C15 equatorial; C19 on C18 equatorial   0.00
2          C2-O3-C4-N5 56°; O3-C4-N5-C6 61°; C6-C7-C8-C9 161°; C7-C8-C10-C11 -51°; C8 on C10 equatorial; C12 on C11 axial; C14 on C15 equatorial; C19 on C18 equatorial     1.43
3          C2-O3-C4-N5 65°; O3-C4-N5-C6 67°; C6-C7-C8-C9 -16°; C7-C8-C10-C11 -53°; C8 on C10 equatorial; C12 on C11 axial; C14 on C15 equatorial; C19 on C18 equatorial     3.08
4          C2-O3-C4-N5 67°; O3-C4-N5-C6 71°; C6-C7-C8-C9 -37°; C7-C8-C10-C11 95°; C8 on C10 equatorial; C12 on C11 axial; C14 on C15 equatorial; C19 on C18 equatorial      5.47
5          C2-O3-C4-N5 -65°; O3-C4-N5-C6 -71°; C6-C7-C8-C9 124°; C7-C8-C10-C11 -175°; C8 on C10 equatorial; C12 on C11 axial; C14 on C15 equatorial; C19 on C18 equatorial  8.13